# Computed geometry (gas phase, Å, at the energy minimum)

## FC(F)(F)O[C@@H]1CCC[C@H]2NCC[C@@H]21, C9H14F3NO

Rotational constants (GHz): 1.101, 0.500, 0.399

28
C9H14F3NO
H -2.647 -1.541 0.258
F 3.159 0.775 -1.323
H -0.815 -3.131 0.896
C -0.585 -2.186 0.405
C 0.012 0.650 0.561
F 2.574 -0.602 -2.874
H 0.666 2.739 0.606
H -3.044 1.223 -0.226
H -1.840 -1.003 1.729
F 3.353 -1.336 -1.001
H -0.525 -2.393 -0.666
H -1.180 -0.032 -1.073
O 1.313 -0.451 -1.132
C -1.309 0.140 0.007
C 0.777 -1.686 0.889
H 0.545 2.033 -1.003
H -0.108 0.713 1.647
H -1.637 3.308 0.544
C -1.400 2.479 -0.121
C -1.701 -1.169 0.657
H 2.075 0.042 0.733
H 1.560 -2.403 0.644
H 0.763 -1.578 1.977
C 0.086 2.060 -0.016
N -2.171 1.282 0.281
C 2.569 -0.405 -1.566
C 1.139 -0.323 0.309
H -1.630 2.793 -1.142

## O=C(O)C/N=C/C=C\Cc1ccccc1, C12H13NO2

Rotational constants (GHz): 1.366, 0.198, 0.183

28
C12H13NO2
H 0.183 -3.939 0.286
H 1.646 2.405 2.441
C 0.364 -3.337 -3.041
H 0.073 0.620 -2.797
C 0.058 0.243 -1.772
H 0.898 4.005 2.526
C -0.217 1.861 0.847
H 0.005 -1.481 0.323
C -1.325 1.400 0.029
C 0.209 -3.385 -0.642
C 0.466 2.778 4.182
H 0.802 1.627 0.531
H -2.120 0.400 -1.611
C 0.271 -1.948 -3.016
C 0.113 -1.999 -0.621
C 0.334 -4.058 -1.854
H 0.459 -3.852 -3.986
C -1.206 0.700 -1.110
O -0.819 2.589 4.504
C 0.149 -1.266 -1.808
H -2.308 1.657 0.400
C 0.727 2.939 2.690
N -0.426 2.523 1.919
O 1.337 2.841 5.001
H -1.312 2.553 3.666
H 0.936 0.651 -1.274
H 0.297 -1.390 -3.943
H 0.407 -5.136 -1.870

## O=C(O)C/N=C\C=C/Cc1ccccc1, C12H13NO2

Rotational constants (GHz): 2.047, 0.173, 0.168

28
C12H13NO2
H -1.723 -1.055 -0.142
H -2.634 -3.933 1.606
O -1.616 -4.318 4.376
O -2.622 -4.506 2.396
C 2.720 2.121 -3.162
H -1.331 0.757 -0.996
H -1.590 -1.789 3.507
C -1.846 -3.881 3.283
C 0.533 1.702 -1.469
N -1.715 -2.274 1.447
H 2.951 -0.014 -3.124
H -0.042 -0.351 2.391
H -1.179 2.400 -0.407
C -0.637 1.462 -0.543
C 2.375 0.830 -2.772
H -0.183 -2.635 2.870
C 0.885 2.989 -1.864
C -1.269 -2.556 2.801
H 2.234 4.206 -3.004
H 0.303 3.832 -1.515
C -0.168 0.986 0.799
H 0.505 1.666 1.311
C -0.471 -0.168 1.415
H 1.032 -0.381 -1.619
C 1.973 3.200 -2.706
H 3.564 2.283 -3.817
C -1.343 -1.198 0.865
C 1.292 0.624 -1.928

## O=CN(CBr)CCO, C4H8BrNO2

Rotational constants (GHz): 1.912, 0.761, 0.600

16
C4H8BrNO2
N -0.001 -0.660 -0.369
H 0.515 1.560 2.135
C 0.551 1.235 1.092
H -1.142 -0.073 1.252
H 0.267 2.963 0.228
H -1.489 0.516 -1.187
H 1.594 1.174 0.776
C -1.076 -0.481 -1.261
H 0.415 -0.823 1.651
H 0.976 -1.857 -1.726
O 1.996 -1.682 0.024
Br -2.605 -1.688 -0.871
C -0.088 -0.129 0.981
H -0.783 -0.721 -2.276
C 1.057 -1.454 -0.706
O -0.187 2.120 0.258

## CNc1ccc(P(C)C)cc1, C9H14NP

Rotational constants (GHz): 2.700, 0.442, 0.423

25
C9H14NP
H -0.604 -3.019 1.666
H 1.084 3.988 -1.338
H 0.911 -3.502 0.878
C -0.173 -3.483 0.777
H 0.548 3.495 1.218
H 1.883 4.866 -0.021
H -2.864 -3.508 -0.624
C 1.720 3.883 -0.453
H 1.004 -0.668 -2.130
H 2.687 3.496 -0.771
C -0.135 -0.890 -0.334
C -2.445 -2.507 -0.516
H -0.430 1.536 2.039
C -0.531 -0.235 0.842
H -2.712 -2.119 0.468
H -0.529 -4.511 0.711
C -0.118 1.053 1.121
C 1.106 1.114 -0.949
C 0.686 -0.188 -1.213
N 1.142 3.025 0.557
H -2.885 -1.868 -1.280
C 0.712 1.751 0.228
H -1.172 -0.739 1.554
P -0.624 -2.592 -0.768
H 1.740 1.622 -1.661